**Electron affinities of radicals (computed, gas phase, 298.15 K, ±2 kJ/mol)**

radical                    anion                       electron affinity (kJ/mol)
C1CCC[N]CCC1               C1CCC[N-]CCC1               62
C1CCCC2[N]CC2CC1           C1CCCC2[N-]CC2CC1           69
C1CC[N]C2CCCCNC2CC1        C1CC[N-]C2CCCCNC2CC1        78
C1CCCC2CC[N]CCC2CC1        C1CCCC2CC[N-]CCC2CC1        80
C1CC[N]C2CCCC2CC1          C1CC[N-]C2CCCC2CC1          83
C1CCCC2[N]C2CC1            C1CCCC2[N-]C2CC1            91
C1CCNC2CCCC[N]C2CC1        C1CCNC2CCCC[N-]C2CC1        97
C1CC[N]C2CCCCC3CSCCC32CC1  C1CC[N-]C2CCCCC3CSCCC32CC1  102
C1CC[N]C23NCCCOC2CC3CC1    C1CC[N-]C23NCCCOC2CC3CC1    124
C1CCNC23[N]CCCOC2CC3CC1    C1CCNC23[N-]CCCOC2CC3CC1    132